# Computed conformers (isolated molecules, atoms numbered as in the SMILES, hydrogens last, ±0.1 kcal/mol)

## CC(=O)[C@@H]1C[C@H](N)CO1

conformer: shape, energy above the lowest (kcal/mol)
1: C1-C2-C4-C5 133°; C5-C6-N7-H17 -179°, 0.00
2: C1-C2-C4-C5 -88°; C5-C6-N7-H17 179°; hydrogen bond N7-H···O3 2.23 Å, 2.58
3: C1-C2-C4-C5 165°; C5-C6-N7-H17 -162°, 2.75
4: C1-C2-C4-C5 139°; C5-C6-N7-H17 -61°, 2.76
5: C1-C2-C4-C5 -58°; C5-C6-N7-H17 81°, 3.85

## CC(=O)[C@@H]1CO[C@@H](C#N)C1

1: C1-C2-C4-C5 -78°, 0.00
2: C1-C2-C4-C5 -80°, 0.19
3: C1-C2-C4-C5 -176°, 0.44
4: C1-C2-C4-C5 62°, 1.22
5: C1-C2-C4-C5 -154°, 1.44

## CC(=O)[C@@H]1CO[C@H](C#N)C1

1: C1-C2-C4-C5 -67°, 0.00
2: C1-C2-C4-C5 52°, 0.52
3: C1-C2-C4-C5 157°, 0.73
4: C1-C2-C4-C5 176°, 0.86
5: C1-C2-C4-C5 78°, 2.09

## CC(=O)[C@@H]1CO[C@@H](C(=O)O)C1

1: C1-C2-C4-C5 -153°; O6-C7-C8-O9 172°; C7-C8-O10-H19 2°; hydrogen bond O10-H···O6 1.90 Å, 0.00
2: C1-C2-C4-C5 176°; O6-C7-C8-O9 172°; C7-C8-O10-H19 2°; hydrogen bond O10-H···O6 1.90 Å, 0.16
3: C1-C2-C4-C5 -160°; O6-C7-C8-O9 -176°; C7-C8-O10-H19 -2°; hydrogen bond O10-H···O6 1.91 Å, 0.78
4: C1-C2-C4-C5 -73°; O6-C7-C8-O9 27°; C7-C8-O10-H19 -177°, 0.92
5: C1-C2-C4-C5 -68°; O6-C7-C8-O9 -145°; C7-C8-O10-H19 178°, 1.53

## CC(=O)[C@@H]1CO[C@H](C(=O)O)C1

1: C1-C2-C4-C5 -99°; O6-C7-C8-O9 132°; C7-C8-O10-H19 -4°; hydrogen bond O10-H···O3 1.86 Å, 0.00
2: C1-C2-C4-C5 -46°; O6-C7-C8-O9 -21°; C7-C8-O10-H19 174°, 0.31
3: C1-C2-C4-C5 174°; O6-C7-C8-O9 179°; C7-C8-O10-H19 1°; hydrogen bond O10-H···O6 1.92 Å, 0.67
4: C1-C2-C4-C5 -65°; O6-C7-C8-O9 176°; C7-C8-O10-H19 3°; hydrogen bond O10-H···O6 1.92 Å, 1.32
5: C1-C2-C4-C5 65°; O6-C7-C8-O9 -169°; C7-C8-O10-H19 -5°; hydrogen bond O10-H···O6 1.93 Å, 1.73

## CC(=O)[C@@H]1CO[C@@H](C(C)(C)C)C1

1: C1-C2-C4-C5 -75°; O6-C7-C8-C9 57°, 0.00
2: C1-C2-C4-C5 -77°; O6-C7-C8-C9 57°, 0.04
3: C1-C2-C4-C5 -156°; O6-C7-C8-C9 178°, 0.37
4: C1-C2-C4-C5 -169°; O6-C7-C8-C9 -61°, 0.48
5: C1-C2-C4-C5 179°; O6-C7-C8-C9 -175°, 0.64